Effects of one substituent (computed, isolated molecules, 298.15 K, ±0.5 kcal/mol)

Bond dissociation enthalpy:

substituent	molecule	product	bond dissociation enthalpy (kcal/mol)
methoxy	COCOC(=O)C(N)O	COCO[C]=O + N[CH]O	87.5
acetamido	CC(=O)NCOC(=O)C(N)O	CC(=O)NCO[C]=O + N[CH]O	87.7
phenyl	NC(O)C(=O)OCc1ccccc1	N[CH]O + O=[C]OCc1ccccc1	88.1
vinyl	C=CCOC(=O)C(N)O	C=CCO[C]=O + N[CH]O	88.1
methyl	CCOC(=O)C(N)O	CCO[C]=O + N[CH]O	88.1
tert-butyl	CC(C)(C)COC(=O)C(N)O	CC(C)(C)CO[C]=O + N[CH]O	88.4
H	COC(=O)C(N)O	CO[C]=O + N[CH]O	88.4
chloro	NC(O)C(=O)OCCl	N[CH]O + O=[C]OCCl	88.4
mercapto	NC(O)C(=O)OCS	N[CH]O + O=[C]OCS	88.6
acetyl	CC(=O)COC(=O)C(N)O	CC(=O)CO[C]=O + N[CH]O	89.4
methoxycarbonyl	COC(=O)COC(=O)C(N)O	COC(=O)CO[C]=O + N[CH]O	89.4
nitro	NC(O)C(=O)OC[N+](=O)[O-]	N[CH]O + O=[C]OC[N+](=O)[O-]	90.6

Deprotonation enthalpy:

substituent	molecule	product	deprotonation enthalpy (kcal/mol)
carboxy	CC(CS(C)(=O)=O)C(=O)O	CC([CH-]S(C)(=O)=O)C(=O)O	351.4
fluoro	CC(F)CS(C)(=O)=O	CC(F)[CH-]S(C)(=O)=O	355.9
trifluoromethyl	CC(CS(C)(=O)=O)C(F)(F)F	CC([CH-]S(C)(=O)=O)C(F)(F)F	357.1
acetoxy	CC(=O)OC(C)CS(C)(=O)=O	CC(=O)OC(C)[CH-]S(C)(=O)=O	358.5
hydroxymethyl	CC(CO)CS(C)(=O)=O	CC([CH-]S(C)(=O)=O)CO	361.2
benzyl	CC(Cc1ccccc1)CS(C)(=O)=O	CC([CH-]S(C)(=O)=O)Cc1ccccc1	364.8
vinyl	C=CC(C)CS(C)(=O)=O	C=CC(C)[CH-]S(C)(=O)=O	365.3
dimethylamino	CC(CS(C)(=O)=O)N(C)C	CC([CH-]S(C)(=O)=O)N(C)C	365.7
aminomethyl	CC(CN)CS(C)(=O)=O	CC([CH-]S(C)(=O)=O)CN	366.0
isopropyl	CC(C)C(C)CS(C)(=O)=O	CC(C)C(C)[CH-]S(C)(=O)=O	366.3
methyl	CC(C)CS(C)(=O)=O	CC(C)[CH-]S(C)(=O)=O	367.9
H	CCCS(C)(=O)=O	CC[CH-]S(C)(=O)=O	369.4

Hydrogenation of the C=O bond with [H][H]:

substituent	molecule	product	reaction enthalpy (kcal/mol)
amino	C=C(C)C(C=O)CN	C=C(C)C(CN)CO	-18.5
chloro	C=C(C)C(C=O)CCl	C=C(C)C(CO)CCl	-18.0
vinyl	C=CCC(C=O)C(=C)C	C=CCC(CO)C(=C)C	-17.8
H	C=C(C)C(C)C=O	C=C(C)C(C)CO	-17.7
4-cyanophenyl	C=C(C)C(C=O)Cc1ccc(C#N)cc1	C=C(C)C(CO)Cc1ccc(C#N)cc1	-17.5
difluoromethyl	C=C(C)C(C=O)CC(F)F	C=C(C)C(CO)CC(F)F	-16.6